**Conformers of CO[C@@H](Cl)CCC(C)(C)C, computed (isolated molecules, atoms numbered as in the SMILES, hydrogens last, from a machine-learned potential, ±0.4 kJ/mol)**

conformer: shape | ΔE (kJ/mol)
1: C1-O2-C3-Cl4 70°; O2-C3-C5-C6 66°; C3-C5-C6-C7 177°; C5-C6-C7-C8 179° | 0.00
2: C1-O2-C3-Cl4 69°; O2-C3-C5-C6 176°; C3-C5-C6-C7 -174°; C5-C6-C7-C8 63° | 0.64
3: C1-O2-C3-Cl4 69°; O2-C3-C5-C6 -56°; C3-C5-C6-C7 178°; C5-C6-C7-C8 61° | 1.24
4: C1-O2-C3-Cl4 -69°; O2-C3-C5-C6 57°; C3-C5-C6-C7 180°; C5-C6-C7-C8 -179° | 6.75
5: C1-O2-C3-Cl4 -70°; O2-C3-C5-C6 167°; C3-C5-C6-C7 -176°; C5-C6-C7-C8 -179° | 8.41